**Reaction energies (computed, isolated molecules, 298.15 K, ±0.04 eV)**

| reaction | reaction enthalpy (eV) | Gibbs energy of reaction (eV) |
| --- | --- | --- |
| CC(C)c1ccc2nc(C(C)(C)C)[nH]c2c1 + ClCl (chlorine) → CC(C)c1cc(Cl)c2nc(C(C)(C)C)[nH]c2c1 + Cl (hydrogen chloride) | -1.255 | -1.233 |